## Electron affinities of radicals (calculated, isolated molecules, 298.15 K, machine-learned potential, ±2 kJ/mol)

radical: anion; electron affinity (kJ/mol)
- Cc1c([NH])cccc1-c1ccccc1: Cc1c([NH-])cccc1-c1ccccc1; 166
- Cc1c([O])cccc1CN: Cc1c([O-])cccc1CN; 224
- Cc1c(O)cccc1C[NH]: Cc1c(O)cccc1C[NH-]; 112
- Cc1c([O])cccc1N(C)C: Cc1c([O-])cccc1N(C)C; 213
- Cc1c([S])cccc1[N+](=O)[O-]: Cc1c([S-])cccc1[N+](=O)[O-]; 282
- Cc1cccc(N(C)C)c1C[NH]: Cc1cccc(N(C)C)c1C[NH-]; 91
- Cc1cccc([NH])c1F: Cc1cccc([NH-])c1F; 169